# Bond lengths and angles of CN(Cc1ccccc1)C(=O)CS (computed, isolated molecules, atoms numbered as in the SMILES, hydrogens last)

bond	length (Å)
C1-N2	1.450
N2-C3	1.460
C3-C4	1.508
C4:C5	1.397
C5:C6	1.389
C6:C7	1.393
C7:C8	1.389
C8:C9	1.392
N2-C10	1.360
C10=O11	1.224
C10-C12	1.514
C12-S13	1.817
C9:C4	1.392
C1-H14	1.084
C1-H15	1.090
C1-H16	1.091
C3-H17	1.086
C3-H18	1.091
C5-H19	1.082
C6-H20	1.081
C7-H21	1.081
C8-H22	1.081
C9-H23	1.083
C12-H24	1.084
C12-H25	1.087
S13-H26	1.338

angle	value (degrees)
C1-N2-C3	115.3
C1-N2-C10	124.4
C3-N2-C10	117.8
N2-C3-C4	112.2
C3-C4-C5	119.9
C3-C4-C9	121.0
C5-C4-C9	119.1
C4-C5-C6	120.3
C5-C6-C7	120.3
C6-C7-C8	119.8
C7-C8-C9	119.9
C8-C9-C4	120.7
N2-C10-O11	122.6
N2-C10-C12	118.5